Computed conformers (isolated molecules, atoms numbered as in the SMILES, hydrogens last, ±0.4 kJ/mol):

C[S@](=O)[C@@H]1C(=O)N[C@@H]1F

| conformer | shape | relative energy (kJ/mol) |
| --- | --- | --- |
| 1 | C1-S2-C4-C5 -70° | 0.00 |
| 2 | C1-S2-C4-C5 163° | 14.84 |

CC(=O)C/C=C(/O)CC1CC1

| conformer | shape | relative energy (kJ/mol) |
| --- | --- | --- |
| 1 | C1-C2-C4-C5 61°; C2-C4-C5-C6 80°; C5-C6-O7-H18 0°; C5-C6-C8-C9 -122°; C6-C8-C9-C10 86° | 0.00 |
| 2 | C1-C2-C4-C5 -70°; C2-C4-C5-C6 -79°; C5-C6-O7-H18 2°; C5-C6-C8-C9 -114°; C6-C8-C9-C10 154° | 2.66 |
| 3 | C1-C2-C4-C5 -165°; C2-C4-C5-C6 120°; C5-C6-O7-H18 5°; C5-C6-C8-C9 -103°; C6-C8-C9-C10 157° | 3.55 |
| 4 | C1-C2-C4-C5 172°; C2-C4-C5-C6 -139°; C5-C6-O7-H18 1°; C5-C6-C8-C9 -108°; C6-C8-C9-C10 85° | 3.62 |
| 5 | C1-C2-C4-C5 80°; C2-C4-C5-C6 -111°; C5-C6-O7-H18 2°; C5-C6-C8-C9 -97°; C6-C8-C9-C10 -152° | 3.78 |

C#CC/C(C[N+](=O)[O-])=N/O

| conformer | shape | relative energy (kJ/mol) |
| --- | --- | --- |
| 1 | C2-C3-C4-C5 -55°; C3-C4-C5-N6 -98°; C4-C5-N6-O7 -154°; C4-N9-O10-H16 -180° | 0.00 |
| 2 | C2-C3-C4-C5 -50°; C3-C4-C5-N6 111°; C4-C5-N6-O7 -18°; C4-N9-O10-H16 177° | 5.53 |
| 3 | C2-C3-C4-C5 50°; C3-C4-C5-N6 -114°; C4-C5-N6-O7 24°; C4-N9-O10-H16 -177° | 5.53 |
| 4 | C2-C3-C4-C5 -178°; C3-C4-C5-N6 -102°; C4-C5-N6-O7 32°; C4-N9-O10-H16 -180° | 10.96 |

C#CC/C(C[N+](=O)[O-])=N\O

| conformer | shape | relative energy (kJ/mol) |
| --- | --- | --- |
| 1 | C2-C3-C4-C5 -10°; C3-C4-C5-N6 -66°; C4-C5-N6-O7 169°; C4-N9-O10-H16 -180° | 0.00 |
| 2 | C2-C3-C4-C5 -94°; C3-C4-C5-N6 57°; C4-C5-N6-O7 -91°; C4-N9-O10-H16 180° | 13.15 |